Calculated reaction thermochemistry (gas phase, 298.15 K, machine-learned potential, ±0.05 eV)

reaction: ΔH (eV)
O=Cc1c(Oc2ccc3c[nH]nc3n2)ccnc1CO + O[N+](=O)[O-] (nitric acid) -> O=Cc1c(Oc2ccc3c[nH]nc3n2)cc([N+](=O)[O-])nc1CO + O (water): -1.175
O=Cc1c(Oc2ccc3c[nH]nc3n2)ccnc1CO + [H][H] (hydrogen) -> OCc1nccc(Oc2ccc3c[nH]nc3n2)c1CO: -0.875
O=Cc1c(Oc2ccc3c[nH]nc3n2)ccnc1CO + ClCl (chlorine) -> O=Cc1c(CO)ncc(Cl)c1Oc1ccc2c[nH]nc2n1 + Cl (hydrogen chloride): -1.176
O=Cc1c(Oc2ccc3c[nH]nc3n2)ccnc1CO + OO (hydrogen peroxide) -> O=C(O)c1c(Oc2ccc3c[nH]nc3n2)ccnc1CO + O (water): -3.704